Geometry, calculated (isolated molecules, Å, at the energy minimum)

C[C@@H]1Cc2cnoc2[C@@H](S(C)(=O)=O)C1, C9H13NO3S

27
C[C@@H]1Cc2cnoc2[C@@H](S(C)(=O)=O)C1
C -2.19 1.88 1.88
C 1.36 -1.48 -0.41
H -0.44 -0.32 -2.14
C 1.36 -0.06 -0.98
S -0.89 1.94 0.70
O -1.69 -1.20 1.57
H 1.26 -2.20 -1.22
H 2.32 -1.69 0.07
C -0.82 -0.81 0.62
C -0.06 -2.60 1.57
H -0.03 1.36 -1.84
N -1.19 -2.35 2.18
H 3.30 -0.28 -1.90
H 1.95 -0.57 -2.99
H -3.15 1.80 1.37
H -2.13 2.83 2.41
C 0.24 -1.65 0.56
O -1.18 2.99 -0.24
H -2.03 1.05 2.56
H 1.70 0.61 -0.19
C -1.06 0.38 -0.22
O 0.36 1.93 1.40
C -0.06 0.37 -1.38
C 2.30 0.05 -2.17
H 2.36 1.08 -2.52
H -2.09 0.41 -0.59
H 0.51 -3.46 1.88

Rotational constants (GHz): 0.790, 0.659, 0.410

C[C@@H]1Cc2cnoc2[C@H](S(C)(=O)=O)C1, C9H13NO3S

27
C[C@@H]1Cc2cnoc2[C@H](S(C)(=O)=O)C1
O 1.08 2.21 -0.39
N 0.58 2.97 -1.45
H 0.10 -1.73 -0.24
H 4.28 0.43 1.32
C 0.33 1.11 -0.27
H -2.24 -2.65 -0.70
C -1.76 -0.71 0.10
C 3.27 0.83 1.26
H -1.00 2.72 -2.73
H -2.17 -0.01 0.84
H -3.65 -1.66 -0.32
H 2.95 1.19 2.24
O 2.60 -0.93 -0.54
C -0.45 2.30 -1.90
H 3.20 1.61 0.50
C 0.57 0.10 0.79
H -1.48 -0.69 -2.04
C -1.71 0.03 -1.25
C -0.67 1.10 -1.18
H -2.74 -2.42 0.98
O 2.31 -1.50 1.87
H -2.69 0.45 -1.48
S 2.26 -0.54 0.80
H -0.39 -1.71 1.45
H 0.41 0.52 1.78
C -0.35 -1.11 0.54
C -2.65 -1.93 0.01

Rotational constants (GHz): 0.818, 0.601, 0.384